Geometry (calculated, gas phase, Å, at the energy minimum)

C[Si](C)(C)[C@H](Cl)CC(N)=O, C6H14ClNOSi:

Rotational constants (GHz): 1.136, 0.847, 0.629

24
C6H14ClNOSi
C 1.8839 -1.1999 0.3452
Si 0.9619 0.2899 -0.2896
C 1.9218 1.1531 -1.6347
C 0.5688 1.4801 1.0866
C -0.6331 -0.3648 -1.1065
Cl -1.6213 1.0466 -1.6784
C -1.5025 -1.3325 -0.3046
C -1.8235 -0.8597 1.0999
N -2.8346 0.0412 1.1982
O -1.2155 -1.2729 2.0718
H 2.0601 -1.9315 -0.4452
H 2.8558 -0.9052 0.7440
H 1.3204 -1.6815 1.1452
H 1.3700 2.0081 -2.0253
H 2.8738 1.5177 -1.2454
H 2.1391 0.4822 -2.4670
H -0.0714 2.2898 0.7361
H 0.0805 0.9793 1.9217
H 1.4956 1.9235 1.4557
H -0.3499 -0.8671 -2.0324
H -0.9459 -2.2619 -0.1916
H -2.4213 -1.5420 -0.8545
H -2.9715 0.4762 2.0936
H -3.1412 0.5314 0.3772

O=Cc1cnnc(F)c1NC(=O)[C@H]1CN[C@H]2OCCC[C@H]2C1, C14H17FN4O3:

Rotational constants (GHz): 0.675, 0.136, 0.120

39
C14H17FN4O3
O -0.4385 -3.5430 2.3385
C 0.3471 -4.4005 1.9856
C 0.8894 -4.5221 0.6234
C 1.6876 -5.6291 0.3038
N 2.2243 -5.8478 -0.8816
N 1.9462 -4.9775 -1.8649
C 1.2084 -3.9300 -1.6265
F 0.9049 -3.1967 -2.6801
C 0.6623 -3.5797 -0.3724
N -0.0920 -2.4434 -0.1715
C 0.3141 -1.1774 -0.6130
O 1.3255 -1.0136 -1.2492
C -0.6067 -0.0677 -0.1599
C -0.2710 0.3151 1.2846
N -1.1808 1.3747 1.7064
C -1.0651 2.5745 0.9336
O 0.2365 3.1374 1.1092
C 0.3621 4.3886 0.4509
C 0.1901 4.2396 -1.0490
C -1.1550 3.5847 -1.3474
C -1.3434 2.2978 -0.5422
C -0.4648 1.1588 -1.0510
H 0.6984 -5.1628 2.6980
H 1.9097 -6.3737 1.0579
H -0.6544 -2.4667 0.6701
H -1.6377 -0.4310 -0.1799
H 0.7817 0.6165 1.3297
H -0.4139 -0.5331 1.9558
H -1.0303 1.5905 2.6825
H -1.8000 3.2955 1.3137
H 1.3475 4.7700 0.7097
H -0.3910 5.0844 0.8460
H 0.2502 5.2204 -1.5235
H 1.0089 3.6363 -1.4430
H -1.9537 4.2842 -1.0842
H -1.2559 3.3726 -2.4131
H -2.3894 1.9863 -0.6089
H -0.7357 0.9133 -2.0793
H 0.5842 1.4544 -1.0590

O=Cc1cnnc(F)c1NC(=O)[C@H]1CN[C@H]2OCCC[C@@H]2C1, C14H17FN4O3:

Rotational constants (GHz): 0.564, 0.158, 0.145

39
C14H17FN4O3
O -1.6870 2.6515 3.3227
C -2.5041 1.8955 3.8107
C -2.7900 0.5437 3.3052
C -3.8539 -0.1816 3.8586
N -4.2134 -1.3924 3.4762
N -3.5506 -1.9465 2.4494
C -2.5548 -1.3170 1.8930
F -2.0437 -1.8942 0.8211
C -2.0511 -0.0613 2.2955
N -0.9718 0.5467 1.6917
C 0.2242 -0.1270 1.4170
O 0.3755 -1.2938 1.6891
C 1.2725 0.7571 0.7723
C 2.6028 0.0054 0.6411
N 2.6026 -1.0482 -0.3616
C 2.1565 -0.5648 -1.6443
O 2.1637 -1.6642 -2.5206
C 1.8632 -1.2754 -3.8511
C 0.4827 -0.6505 -3.9621
C 0.3734 0.5318 -3.0066
C 0.7764 0.0935 -1.6052
C 0.8070 1.2444 -0.6077
H -3.1010 2.2050 4.6822
H -4.4402 0.2441 4.6632
H -0.9023 1.5397 1.8773
H 1.4096 1.6228 1.4294
H 3.3743 0.7318 0.3733
H 2.8807 -0.4349 1.5962
H 1.9861 -1.7954 -0.0623
H 2.8863 0.1888 -1.9900
H 1.9421 -2.1787 -4.4511
H 2.6229 -0.5628 -4.1991
H -0.2671 -1.4021 -3.7081
H 0.3065 -0.3404 -4.9933
H -0.6367 0.9458 -3.0028
H 1.0458 1.3315 -3.3362
H 0.0738 -0.6744 -1.2582
H 1.5118 2.0048 -0.9572
H -0.1729 1.7217 -0.5478